Bond dissociation enthalpy by substituent (calculated, isolated molecules, 298.15 K, from a machine-learned potential, ±0.5 kcal/mol):

substituent: molecule | product | bond dissociation enthalpy (kcal/mol)
ethynyl: C#CCC(O)CBr | C#C[CH2] + O[CH]CBr | 73.0
formyl: O=CCC(O)CBr | [CH2]C=O + O[CH]CBr | 77.4
amino: NCC(O)CBr | [CH2]N + O[CH]CBr | 78.0
methoxy: COCC(O)CBr | [CH2]OC + O[CH]CBr | 81.0
methoxycarbonyl: COC(=O)CC(O)CBr | [CH2]C(=O)OC + O[CH]CBr | 81.1
cyclopropyl: OC(CBr)CC1CC1 | O[CH]CBr + [CH2]C1CC1 | 81.1
nitro: O=[N+]([O-])CC(O)CBr | [CH2][N+](=O)[O-] + O[CH]CBr | 83.1
acetoxy: CC(=O)OCC(O)CBr | [CH2]OC(C)=O + O[CH]CBr | 83.3
fluoro: OC(CF)CBr | O[CH]CBr + [CH2]F | 84.8
dimethoxyphosphoryl: COP(=O)(CC(O)CBr)OC | [CH2]P(=O)(OC)OC + O[CH]CBr | 84.8
trifluoromethyl: OC(CBr)CC(F)(F)F | O[CH]CBr + [CH2]C(F)(F)F | 85.0
aminomethyl: NCCC(O)CBr | [CH2]CN + O[CH]CBr | 86.4

cyano: N#CCCc1ccc(F)cc1 | [CH2]C#N + [CH2]c1ccc(F)cc1 | 71.1
cyclopropyl: Fc1ccc(CCC2CC2)cc1 | [CH2]c1ccc(F)cc1 + [CH2]C1CC1 | 74.9
hydroxy: OCCc1ccc(F)cc1 | [CH2]O + [CH2]c1ccc(F)cc1 | 75.6
phenoxy: Fc1ccc(CCOc2ccccc2)cc1 | [CH2]c1ccc(F)cc1 + [CH2]Oc1ccccc1 | 76.3
H: CCc1ccc(F)cc1 | [CH3] + [CH2]c1ccc(F)cc1 | 77.6
acetoxy: CC(=O)OCCc1ccc(F)cc1 | [CH2]OC(C)=O + [CH2]c1ccc(F)cc1 | 77.9

tert-butyl: CC(=O)Oc1cccc(C(=O)CC(C)(C)C)c1 | CC(=O)Oc1[c]c(C(=O)CC(C)(C)C)ccc1 + [H] | 111.2
nitro: CC(=O)Oc1cccc(C(=O)C[N+](=O)[O-])c1 | CC(=O)Oc1[c]c(C(=O)C[N+](=O)[O-])ccc1 + [H] | 111.5
trifluoromethyl: CC(=O)Oc1cccc(C(=O)CC(F)(F)F)c1 | CC(=O)Oc1[c]c(C(=O)CC(F)(F)F)ccc1 + [H] | 111.6
isopropyl: CC(=O)Oc1cccc(C(=O)CC(C)C)c1 | CC(=O)Oc1[c]c(C(=O)CC(C)C)ccc1 + [H] | 111.9
cyano: CC(=O)Oc1cccc(C(=O)CC#N)c1 | CC(=O)Oc1[c]c(C(=O)CC#N)ccc1 + [H] | 112.0
aminomethyl: CC(=O)Oc1cccc(C(=O)CCN)c1 | CC(=O)Oc1[c]c(C(=O)CCN)ccc1 + [H] | 112.1
methoxy: COCC(=O)c1cccc(OC(C)=O)c1 | COCC(=O)c1[c]c(OC(C)=O)ccc1 + [H] | 112.2
ethyl: CCCC(=O)c1cccc(OC(C)=O)c1 | CCCC(=O)c1[c]c(OC(C)=O)ccc1 + [H] | 112.2
chloro: CC(=O)Oc1cccc(C(=O)CCl)c1 | CC(=O)Oc1[c]c(C(=O)CCl)ccc1 + [H] | 112.2
methylsulfonyl: CC(=O)Oc1cccc(C(=O)CS(C)(=O)=O)c1 | CC(=O)Oc1[c]c(C(=O)CS(C)(=O)=O)ccc1 + [H] | 112.4
carbamoyl: CC(=O)Oc1cccc(C(=O)CC(N)=O)c1 | CC(=O)Oc1[c]c(C(=O)CC(N)=O)ccc1 + [H] | 112.4
acetamido: CC(=O)NCC(=O)c1cccc(OC(C)=O)c1 | CC(=O)NCC(=O)c1[c]c(OC(C)=O)ccc1 + [H] | 113.0